**Computed reaction enthalpies from bond strengths (isolated molecules, 298.15 K, bond dissociation enthalpies in kcal/mol, ±0.6 kcal/mol)**

O=C1OCC(C2CO2)C1c1ccccc1 + Cl -> ClC1CO1 + O=C1OCCC1c1ccccc1: ΔH 10.5 kcal/mol
  broken: C-C in O=C1OCC(C2CO2)C1c1ccccc1 95.9, Cl-H in Cl 103.0
  formed: C-Cl in ClC1CO1 89.2, C-H in O=C1OCCC1c1ccccc1 99.2